Calculated tautomeric equilibria (isolated molecules, 298.15 K, from a machine-learned potential, ±0.016 eV)

tautomer A: tautomer B, ΔH (A to B) (eV), ΔG (A to B) (eV), B at equilibrium (%)
CC=NC=C(O)OC: CC=NCC(=O)OC, -0.698, -0.737, >99